## Bonds broken and formed (calculated, isolated molecules, 298.15 K, bond dissociation enthalpies in kcal/mol, ±0.6 kcal/mol)

O=C(Cc1ccncc1)N=CS + S -> SCc1ccncc1 + O=CN=CS; broken C-C in O=C(Cc1ccncc1)N=CS 62.3, S-H in S 90.9; formed C-S in SCc1ccncc1 62.8, C-H in O=CN=CS 78.9; ΔH 153.2 - 141.7 = 11.5 kcal/mol